Reaction enthalpies from bond strengths (computed, isolated molecules, 298.15 K, bond dissociation enthalpies in kJ/mol, machine-learned potential, ±2 kJ/mol)

C=Cc1cnccc1-c1ccccc1 + F -> C=Cc1cnccc1F + c1ccccc1: ΔH 61.1 kJ/mol
  broken: C-C in C=Cc1cnccc1-c1ccccc1 485.2, F-H in F 570.3
  formed: C-F in C=Cc1cnccc1F 523.4, C-H in c1ccccc1 471.0

NCNS(=O)(=O)CCl + CCl -> CCS(=O)(=O)NCN + ClCl: ΔH 61.1 kJ/mol
  broken: C-Cl in NCNS(=O)(=O)CCl 350.1, C-Cl in CCl 349.7
  formed: C-C in CCS(=O)(=O)NCN 396.7, Cl-Cl in ClCl 242.0

C=CCC1CC1 + BrBr -> C=CCBr + BrC1CC1: ΔH -16.1 kJ/mol
  broken: C-C in C=CCC1CC1 350.6, Br-Br in BrBr 192.5
  formed: C-Br in C=CCBr 234.9, C-Br in BrC1CC1 324.3

NC(C(=O)OCO)[N+](=O)[O-] + N -> NC(N)C(=O)OCO + O=[NH+][O-]: ΔH 31.3 kJ/mol
  broken: C-N in NC(C(=O)OCO)[N+](=O)[O-] 164.3, N-H in N 448.6
  formed: C-N in NC(N)C(=O)OCO 287.1, N-H in O=[NH+][O-] 294.5